**Electron affinities of radicals (calculated, isolated molecules, 298.15 K, ±0.4 kcal/mol)**

radical: anion; electron affinity (kcal/mol)
[O]C=Cc1ccco1: [O-]C=Cc1ccco1; 44.8
[CH2]C(=O)C1CCC(O)C1: [CH2-]C(=O)C1CCC(O)C1; 56.0
CC(=O)[C]1CCC(O)C1: CC(=O)[C-]1CCC(O)C1; 37.9
CC(=O)C1CCC([O])C1: CC(=O)C1CCC([O-])C1; 52.2
B[CH]C(=O)O: B[CH-]C(=O)O; 73.8
BCC([O])=O: BCC(=O)[O-]; 81.0
[S]CC#CCS: [S-]CC#CCS; 54.0
CCC[C](C)C#N: CCC[C-](C)C#N; 27.1
CCCOCC[NH]: CCCOCC[NH-]; 20.0